Calculated conformers (isolated molecules, atoms numbered as in the SMILES, hydrogens last, from a machine-learned potential, ±0.004 eV)

O[C@@H](c1cccc(Sc2cccc3ncc(Cl)cc23)c1)C(F)F

{"conformer": "1", "shape": "H24-O1-C2-C3 -178°; O1-C2-C3-C4 23°; C6-C7-S8-C9 159°; C7-S8-C9-C10 121°; O1-C2-C21-F22 56°", "delta_e_ev": 0.000}
{"conformer": "2", "shape": "H24-O1-C2-C3 -179°; O1-C2-C3-C4 -158°; C6-C7-S8-C9 159°; C7-S8-C9-C10 118°; O1-C2-C21-F22 56°", "delta_e_ev": 0.028}
{"conformer": "3", "shape": "H24-O1-C2-C3 -177°; O1-C2-C3-C4 24°; C6-C7-S8-C9 40°; C7-S8-C9-C10 -120°; O1-C2-C21-F22 173°", "delta_e_ev": 0.035}
{"conformer": "4", "shape": "H24-O1-C2-C3 -173°; O1-C2-C3-C4 -153°; C6-C7-S8-C9 160°; C7-S8-C9-C10 117°; O1-C2-C21-F22 -59°", "delta_e_ev": 0.077}
{"conformer": "5", "shape": "H24-O1-C2-C3 57°; O1-C2-C3-C4 -143°; C6-C7-S8-C9 40°; C7-S8-C9-C10 -120°; O1-C2-C21-F22 -179°", "delta_e_ev": 0.105}

O[C@@H](c1cccc2c1SCCCC2)c1cccc2ncncc12

{"conformer": "1", "shape": "H24-O1-C2-C3 68°; O1-C2-C3-C4 105°; O1-C2-C14-C15 -13°", "delta_e_ev": 0.000}
{"conformer": "2", "shape": "H24-O1-C2-C3 49°; O1-C2-C3-C4 68°; O1-C2-C14-C15 -14°", "delta_e_ev": 0.012}
{"conformer": "3", "shape": "H24-O1-C2-C3 -87°; O1-C2-C3-C4 15°; O1-C2-C14-C15 -107°", "delta_e_ev": 0.026}
{"conformer": "4", "shape": "H24-O1-C2-C3 68°; O1-C2-C3-C4 116°; O1-C2-C14-C15 133°", "delta_e_ev": 0.047}
{"conformer": "5", "shape": "H24-O1-C2-C3 -167°; O1-C2-C3-C4 13°; O1-C2-C14-C15 -82°", "delta_e_ev": 0.060}

O[C@@H](c1cccc2cccc(F)c12)n1cncn1

{"conformer": "1", "shape": "H19-O1-C2-C3 -177°; O1-C2-C3-C4 15°; O1-C2-N14-C15 -110°", "delta_e_ev": 0.000}
{"conformer": "2", "shape": "H19-O1-C2-C3 -76°; O1-C2-C3-C4 11°; O1-C2-N14-C15 111°", "delta_e_ev": 0.073}
{"conformer": "3", "shape": "H19-O1-C2-C3 81°; O1-C2-C3-C4 106°; O1-C2-N14-C15 -24°", "delta_e_ev": 0.106}
{"conformer": "4", "shape": "H19-O1-C2-C3 -60°; O1-C2-C3-C4 -116°; O1-C2-N14-C15 29°", "delta_e_ev": 0.121}
{"conformer": "5", "shape": "H19-O1-C2-C3 -165°; O1-C2-C3-C4 -120°; O1-C2-N14-C15 -138°; hydrogen bond O1-H···N18 2.24 Å", "delta_e_ev": 0.153}